Bonds broken and formed (computed, isolated molecules, 298.15 K, bond dissociation enthalpies in kJ/mol, from a machine-learned potential, ±2 kJ/mol):

N=CCC(N)=O + CCl → CCC=N + NC(=O)Cl: ΔH -7 kJ/mol
  broken: C-C in N=CCC(N)=O 327, C-Cl in CCl 350
  formed: C-C in CCC=N 331, C-Cl in NC(=O)Cl 353

CCC(Br)CC(=O)O + F → CCF + O=C(O)CCBr: ΔH 56 kJ/mol
  broken: C-C in CCC(Br)CC(=O)O 375, F-H in F 570
  formed: C-F in CCF 473, C-H in O=C(O)CCBr 416

NCNC(=O)OCN + BrBr → NCNC(=O)OCBr + NBr: ΔH 64 kJ/mol
  broken: C-N in NCNC(=O)OCN 378, Br-Br in BrBr 192
  formed: C-Br in NCNC(=O)OCBr 288, N-Br in NBr 218